# Computed proton affinities (isolated molecules, 298.15 K, from a machine-learned potential, ±0.5 kcal/mol)

## FC(F)(F)c1cccc(Cl)n1

| ion formed | atom | proton affinity (kcal/mol) |
| --- | --- | --- |
| FC(F)(F)c1cccc(Cl)[nH+]1 | N | 206.1 |

## FC(F)(F)c1cccc(S)n1

| ion formed | atom | proton affinity (kcal/mol) |
| --- | --- | --- |
| FC(F)(F)c1cccc(S)[nH+]1 | N | 210.2 |
| FC(F)(F)c1cccc([SH2+])n1 | S | 179.9 |

## Fc1cccc(-c2ccccc2)n1

| ion formed | atom | proton affinity (kcal/mol) |
| --- | --- | --- |
| Fc1cccc(-c2ccccc2)[nH+]1 | N | 218.2 |

## Fc1cccc(C(F)(F)F)n1

| ion formed | atom | proton affinity (kcal/mol) |
| --- | --- | --- |
| Fc1cccc(C(F)(F)F)[nH+]1 | N | 201.4 |

## Fc1cccc(C2CC2)n1

| ion formed | atom | proton affinity (kcal/mol) |
| --- | --- | --- |
| Fc1cccc(C2CC2)[nH+]1 | N | 218.6 |

## Fc1cccc(Cc2ccccc2)n1

| ion formed | atom | proton affinity (kcal/mol) |
| --- | --- | --- |
| Fc1cccc(Cc2ccccc2)[nH+]1 | N | 221.6 |

## Fc1cccc(S)n1

| ion formed | atom | proton affinity (kcal/mol) |
| --- | --- | --- |
| Fc1cccc(S)[nH+]1 | N | 209.6 |
| Fc1cccc([SH2+])n1 | S | 182.4 |

## N#Cc1cccc(Br)n1

| ion formed | atom | proton affinity (kcal/mol) |
| --- | --- | --- |
| N#Cc1cccc(Br)[nH+]1 | N | 204.0 |
| [NH+]#Cc1cccc(Br)n1 | N | 188.3 |

## N#Cc1cccc(C(N)=O)n1

| ion formed | atom | proton affinity (kcal/mol) |
| --- | --- | --- |
| N#Cc1cccc(C(N)=O)[nH+]1 | N | 206.6 |
| N#Cc1cccc(C(N)=[OH+])n1 | O | 204.9 |
| [NH+]#Cc1cccc(C(N)=O)n1 | N | 187.1 |

## N#Cc1cccc(C=O)n1

| ion formed | atom | proton affinity (kcal/mol) |
| --- | --- | --- |
| N#Cc1cccc(C=O)[nH+]1 | N | 204.4 |
| N#Cc1cccc(C=[OH+])n1 | O | 190.6 |
| [NH+]#Cc1cccc(C=O)n1 | N | 186.5 |

## N#Cc1cccc(CO)n1

| ion formed | atom | proton affinity (kcal/mol) |
| --- | --- | --- |
| N#Cc1cccc(CO)[nH+]1 | N | 215.4 |
| [NH+]#Cc1cccc(CO)n1 | N | 192.3 |

## N#Cc1cccc(Cl)n1

| ion formed | atom | proton affinity (kcal/mol) |
| --- | --- | --- |
| N#Cc1cccc(Cl)[nH+]1 | N | 202.9 |
| [NH+]#Cc1cccc(Cl)n1 | N | 188.1 |